Tautomeric equilibria, calculated (gas phase, 298.15 K, ±0.3 to 0.7 kcal/mol):

tautomer A: tautomer B | ΔH (A to B) (kcal/mol) | ΔG (A to B) (kcal/mol) | B at equilibrium (%)
- COC(=O)c1cccc(C(=O)CCO)c1: COC(=O)c1cccc(C(O)=CCO)c1 | 11.5 | 11.1 | <1
- CC(=O)OCC(=O)C(=O)Cc1ccc(F)cc1: CC(=O)OC=C(O)C(O)=Cc1ccc(F)cc1 | 11.8 | 11.8 | <1
- CC(=O)OCC(=O)C(=O)Cc1ccc(F)cc1: CC(=O)OCC(=O)C(O)=Cc1ccc(F)cc1 | -1.2 | -0.7 | 76
- CC(=O)OCC(=O)C(=O)Cc1ccc(F)cc1: C=C(O)OCC(=O)C(=O)Cc1ccc(F)cc1 | 28.1 | 28.4 | <1
- CC(=O)OCC(=O)C(=O)Cc1ccc(F)cc1: C=C(O)OC=C(O)C(=O)Cc1ccc(F)cc1 | 30.9 | 31.6 | <1
- CC(=O)OC(O)Cl: C=C(O)OC(O)Cl | 26.6 | 26.5 | <1
- CC(C)CC(C(=O)NCC(N)=O)C1CC1: CC(C)CC(=C(O)NC=C(N)O)C1CC1 | 49.2 | 48.7 | <1
- CC(C)CC(C(=O)NCC(N)=O)C1CC1: CC(C)CC(C(=O)NC=C(N)O)C1CC1 | 22.4 | 23.6 | <1
- CC(C)CC(C(=O)NCC(N)=O)C1CC1: CC(C)CC(C(O)=NCC(=N)O)C1CC1 | 26.8 | 26.6 | <1
- CC(C)CC(C(=O)NCC(N)=O)C1CC1: CC(C)CC(C(=O)NCC(=N)O)C1CC1 | 16.8 | 16.9 | <1
- O=C(Cc1ccccc1)c1cccc(Br)c1: OC(=Cc1ccccc1)c1cccc(Br)c1 | 6.9 | 6.8 | <1
- O=[N+]([O-])C1CC1Cc1ccccc1: [O-][N+](O)=C1CC1Cc1ccccc1 | 28.2 | 27.7 | <1